## Computed effects of one substituent (isolated molecules, 298.15 K, from a machine-learned potential, ±0.5 kcal/mol)

### Bond dissociation enthalpy

{"substituent": "mercapto", "molecule": "N#CC(O)(CS)C(F)(F)F", "product": "N#C[C](CS)C(F)(F)F + [OH]", "bond_dissociation_enthalpy_kcal_per_mol": 85.9}
{"substituent": "cyclobutyl", "molecule": "N#CC(O)(CC1CCC1)C(F)(F)F", "product": "N#C[C](CC1CCC1)C(F)(F)F + [OH]", "bond_dissociation_enthalpy_kcal_per_mol": 86.0}
{"substituent": "H", "molecule": "CC(O)(C#N)C(F)(F)F", "product": "C[C](C#N)C(F)(F)F + [OH]", "bond_dissociation_enthalpy_kcal_per_mol": 86.3}
{"substituent": "fluoromethyl", "molecule": "N#CC(O)(CCF)C(F)(F)F", "product": "N#C[C](CCF)C(F)(F)F + [OH]", "bond_dissociation_enthalpy_kcal_per_mol": 87.1}
{"substituent": "4-aminophenyl", "molecule": "N#CC(O)(Cc1ccc(N)cc1)C(F)(F)F", "product": "N#C[C](Cc1ccc(N)cc1)C(F)(F)F + [OH]", "bond_dissociation_enthalpy_kcal_per_mol": 87.4}
{"substituent": "methylsulfonyl", "molecule": "CS(=O)(=O)CC(O)(C#N)C(F)(F)F", "product": "CS(=O)(=O)C[C](C#N)C(F)(F)F + [OH]", "bond_dissociation_enthalpy_kcal_per_mol": 88.1}

{"substituent": "nitro", "molecule": "O=C(OC[N+](=O)[O-])C(O)S", "product": "O=C([CH]S)OC[N+](=O)[O-] + [OH]", "bond_dissociation_enthalpy_kcal_per_mol": 78.6}
{"substituent": "cyano", "molecule": "N#CCOC(=O)C(O)S", "product": "N#CCOC(=O)[CH]S + [OH]", "bond_dissociation_enthalpy_kcal_per_mol": 78.8}
{"substituent": "bromo", "molecule": "O=C(OCBr)C(O)S", "product": "O=C([CH]S)OCBr + [OH]", "bond_dissociation_enthalpy_kcal_per_mol": 78.9}
{"substituent": "acetamido", "molecule": "CC(=O)NCOC(=O)C(O)S", "product": "CC(=O)NCOC(=O)[CH]S + [OH]", "bond_dissociation_enthalpy_kcal_per_mol": 79.0}
{"substituent": "fluoro", "molecule": "O=C(OCF)C(O)S", "product": "O=C([CH]S)OCF + [OH]", "bond_dissociation_enthalpy_kcal_per_mol": 79.1}
{"substituent": "trifluoromethyl", "molecule": "O=C(OCC(F)(F)F)C(O)S", "product": "O=C([CH]S)OCC(F)(F)F + [OH]", "bond_dissociation_enthalpy_kcal_per_mol": 79.1}
{"substituent": "hydroxy", "molecule": "O=C(OCO)C(O)S", "product": "O=C([CH]S)OCO + [OH]", "bond_dissociation_enthalpy_kcal_per_mol": 79.4}
{"substituent": "mercapto", "molecule": "O=C(OCS)C(O)S", "product": "O=C([CH]S)OCS + [OH]", "bond_dissociation_enthalpy_kcal_per_mol": 79.6}
{"substituent": "ethynyl", "molecule": "C#CCOC(=O)C(O)S", "product": "C#CCOC(=O)[CH]S + [OH]", "bond_dissociation_enthalpy_kcal_per_mol": 79.8}
{"substituent": "methylthio", "molecule": "CSCOC(=O)C(O)S", "product": "CSCOC(=O)[CH]S + [OH]", "bond_dissociation_enthalpy_kcal_per_mol": 79.8}
{"substituent": "carboxy", "molecule": "O=C(O)COC(=O)C(O)S", "product": "O=C(O)COC(=O)[CH]S + [OH]", "bond_dissociation_enthalpy_kcal_per_mol": 80.0}
{"substituent": "formyl", "molecule": "O=CCOC(=O)C(O)S", "product": "O=CCOC(=O)[CH]S + [OH]", "bond_dissociation_enthalpy_kcal_per_mol": 80.0}
{"substituent": "phenyl", "molecule": "O=C(OCc1ccccc1)C(O)S", "product": "O=C([CH]S)OCc1ccccc1 + [OH]", "bond_dissociation_enthalpy_kcal_per_mol": 80.0}
{"substituent": "aminomethyl", "molecule": "NCCOC(=O)C(O)S", "product": "NCCOC(=O)[CH]S + [OH]", "bond_dissociation_enthalpy_kcal_per_mol": 80.2}
{"substituent": "H", "molecule": "COC(=O)C(O)S", "product": "COC(=O)[CH]S + [OH]", "bond_dissociation_enthalpy_kcal_per_mol": 80.2}
{"substituent": "vinyl", "molecule": "C=CCOC(=O)C(O)S", "product": "C=CCOC(=O)[CH]S + [OH]", "bond_dissociation_enthalpy_kcal_per_mol": 80.2}
{"substituent": "methoxycarbonyl", "molecule": "COC(=O)COC(=O)C(O)S", "product": "COC(=O)COC(=O)[CH]S + [OH]", "bond_dissociation_enthalpy_kcal_per_mol": 80.3}
{"substituent": "acetyl", "molecule": "CC(=O)COC(=O)C(O)S", "product": "CC(=O)COC(=O)[CH]S + [OH]", "bond_dissociation_enthalpy_kcal_per_mol": 80.3}
{"substituent": "benzyl", "molecule": "O=C(OCCc1ccccc1)C(O)S", "product": "O=C([CH]S)OCCc1ccccc1 + [OH]", "bond_dissociation_enthalpy_kcal_per_mol": 80.3}
{"substituent": "methyl", "molecule": "CCOC(=O)C(O)S", "product": "CCOC(=O)[CH]S + [OH]", "bond_dissociation_enthalpy_kcal_per_mol": 80.4}
{"substituent": "methoxy", "molecule": "COCOC(=O)C(O)S", "product": "COCOC(=O)[CH]S + [OH]", "bond_dissociation_enthalpy_kcal_per_mol": 80.4}
{"substituent": "methylsulfonyl", "molecule": "CS(=O)(=O)COC(=O)C(O)S", "product": "CS(=O)(=O)COC(=O)[CH]S + [OH]", "bond_dissociation_enthalpy_kcal_per_mol": 80.5}
{"substituent": "amino", "molecule": "NCOC(=O)C(O)S", "product": "NCOC(=O)[CH]S + [OH]", "bond_dissociation_enthalpy_kcal_per_mol": 80.5}
{"substituent": "chloro", "molecule": "O=C(OCCl)C(O)S", "product": "O=C([CH]S)OCCl + [OH]", "bond_dissociation_enthalpy_kcal_per_mol": 80.7}
{"substituent": "tert-butyl", "molecule": "CC(C)(C)COC(=O)C(O)S", "product": "CC(C)(C)COC(=O)[CH]S + [OH]", "bond_dissociation_enthalpy_kcal_per_mol": 80.7}
{"substituent": "cyclopropyl", "molecule": "O=C(OCC1CC1)C(O)S", "product": "O=C([CH]S)OCC1CC1 + [OH]", "bond_dissociation_enthalpy_kcal_per_mol": 80.8}
{"substituent": "dimethylamino", "molecule": "CN(C)COC(=O)C(O)S", "product": "CN(C)COC(=O)[CH]S + [OH]", "bond_dissociation_enthalpy_kcal_per_mol": 80.8}
{"substituent": "ethyl", "molecule": "CCCOC(=O)C(O)S", "product": "CCCOC(=O)[CH]S + [OH]", "bond_dissociation_enthalpy_kcal_per_mol": 80.8}
{"substituent": "acetoxy", "molecule": "CC(=O)OCOC(=O)C(O)S", "product": "CC(=O)OCOC(=O)[CH]S + [OH]", "bond_dissociation_enthalpy_kcal_per_mol": 80.8}
{"substituent": "isopropyl", "molecule": "CC(C)COC(=O)C(O)S", "product": "CC(C)COC(=O)[CH]S + [OH]", "bond_dissociation_enthalpy_kcal_per_mol": 81.0}
{"substituent": "hydroxymethyl", "molecule": "O=C(OCCO)C(O)S", "product": "O=C([CH]S)OCCO + [OH]", "bond_dissociation_enthalpy_kcal_per_mol": 81.6}
{"substituent": "carbamoyl", "molecule": "NC(=O)COC(=O)C(O)S", "product": "NC(=O)COC(=O)[CH]S + [OH]", "bond_dissociation_enthalpy_kcal_per_mol": 81.6}

### Deprotonation enthalpy

{"substituent": "nitro", "molecule": "CC(=O)[N+](=O)[O-]", "product": "[CH2-]C(=O)[N+](=O)[O-]", "deprotonation_enthalpy_kcal_per_mol": 340.8}
{"substituent": "carboxy", "molecule": "CC(=O)C(=O)O (pyruvic acid)", "product": "[CH2-]C(=O)C(=O)O", "deprotonation_enthalpy_kcal_per_mol": 341.6}
{"substituent": "methylsulfinyl", "molecule": "CC(=O)S(C)=O", "product": "[CH2-]C(=O)S(C)=O", "deprotonation_enthalpy_kcal_per_mol": 346.4}
{"substituent": "trifluoromethyl", "molecule": "CC(=O)C(F)(F)F", "product": "[CH2-]C(=O)C(F)(F)F", "deprotonation_enthalpy_kcal_per_mol": 349.3}
{"substituent": "4-nitrophenyl", "molecule": "CC(=O)c1ccc([N+](=O)[O-])cc1", "product": "[CH2-]C(=O)c1ccc([N+](=O)[O-])cc1", "deprotonation_enthalpy_kcal_per_mol": 350.4}
{"substituent": "4-cyanophenyl", "molecule": "CC(=O)c1ccc(C#N)cc1", "product": "[CH2-]C(=O)c1ccc(C#N)cc1", "deprotonation_enthalpy_kcal_per_mol": 351.7}
{"substituent": "trifluoromethoxy", "molecule": "CC(=O)OC(F)(F)F", "product": "[CH2-]C(=O)OC(F)(F)F", "deprotonation_enthalpy_kcal_per_mol": 352.9}
{"substituent": "formyl", "molecule": "CC(=O)C=O", "product": "[CH2-]C(=O)C=O", "deprotonation_enthalpy_kcal_per_mol": 353.7}
{"substituent": "acetoxy", "molecule": "CC(=O)OC(C)=O (acetic anhydride)", "product": "[CH2-]C(=O)OC(C)=O", "deprotonation_enthalpy_kcal_per_mol": 353.7}
{"substituent": "carbamoyl", "molecule": "CC(=O)C(N)=O", "product": "[CH2-]C(=O)C(N)=O", "deprotonation_enthalpy_kcal_per_mol": 354.6}
{"substituent": "4-(trifluoromethyl)phenyl", "molecule": "CC(=O)c1ccc(C(F)(F)F)cc1", "product": "[CH2-]C(=O)c1ccc(C(F)(F)F)cc1", "deprotonation_enthalpy_kcal_per_mol": 354.8}
{"substituent": "difluoromethyl", "molecule": "CC(=O)C(F)F", "product": "[CH2-]C(=O)C(F)F", "deprotonation_enthalpy_kcal_per_mol": 355.2}
{"substituent": "4-pyridyl", "molecule": "CC(=O)c1ccncc1", "product": "[CH2-]C(=O)c1ccncc1", "deprotonation_enthalpy_kcal_per_mol": 355.6}
{"substituent": "silyl", "molecule": "CC(=O)[SiH3]", "product": "[CH2-]C(=O)[SiH3]", "deprotonation_enthalpy_kcal_per_mol": 355.8}
{"substituent": "dimethylphosphino", "molecule": "CC(=O)P(C)C", "product": "[CH2-]C(=O)P(C)C", "deprotonation_enthalpy_kcal_per_mol": 356.0}
{"substituent": "acetyl", "molecule": "CC(=O)C(C)=O", "product": "[CH2-]C(=O)C(C)=O", "deprotonation_enthalpy_kcal_per_mol": 356.2}
{"substituent": "methoxycarbonyl", "molecule": "COC(=O)C(C)=O", "product": "[CH2-]C(=O)C(=O)OC", "deprotonation_enthalpy_kcal_per_mol": 356.4}
{"substituent": "2-oxopropyl", "molecule": "CC(=O)CC(C)=O (acetylacetone)", "product": "[CH2-]C(=O)CC(C)=O", "deprotonation_enthalpy_kcal_per_mol": 358.3}
{"substituent": "chloromethyl", "molecule": "CC(=O)CCl", "product": "[CH2-]C(=O)CCl", "deprotonation_enthalpy_kcal_per_mol": 358.6}
{"substituent": "hydroxymethyl", "molecule": "CC(=O)CO", "product": "[CH2-]C(=O)CO", "deprotonation_enthalpy_kcal_per_mol": 359.3}
{"substituent": "trimethylsilyl", "molecule": "CC(=O)[Si](C)(C)C", "product": "[CH2-]C(=O)[Si](C)(C)C", "deprotonation_enthalpy_kcal_per_mol": 360.1}
{"substituent": "2-thienyl", "molecule": "CC(=O)c1cccs1 (2-acetylthiophene)", "product": "[CH2-]C(=O)c1cccs1", "deprotonation_enthalpy_kcal_per_mol": 361.1}
{"substituent": "fluoromethyl", "molecule": "CC(=O)CF", "product": "[CH2-]C(=O)CF", "deprotonation_enthalpy_kcal_per_mol": 361.5}
{"substituent": "2-furyl", "molecule": "CC(=O)c1ccco1 (2-acetylfuran)", "product": "[CH2-]C(=O)c1ccco1", "deprotonation_enthalpy_kcal_per_mol": 362.7}
{"substituent": "oxiranyl", "molecule": "CC(=O)C1CO1 (acetyloxirane)", "product": "[CH2-]C(=O)C1CO1", "deprotonation_enthalpy_kcal_per_mol": 362.9}
{"substituent": "methylthio", "molecule": "CSC(C)=O", "product": "[CH2-]C(=O)SC", "deprotonation_enthalpy_kcal_per_mol": 362.9}
{"substituent": "propynyl", "molecule": "CC#CC(C)=O", "product": "[CH2-]C(=O)C#CC", "deprotonation_enthalpy_kcal_per_mol": 363.5}
{"substituent": "vinyl", "molecule": "C=CC(C)=O", "product": "C=CC([CH2-])=O", "deprotonation_enthalpy_kcal_per_mol": 364.0}
{"substituent": "4-methylphenyl", "molecule": "CC(=O)c1ccc(C)cc1", "product": "[CH2-]C(=O)c1ccc(C)cc1", "deprotonation_enthalpy_kcal_per_mol": 364.0}
{"substituent": "allyl", "molecule": "C=CCC(C)=O", "product": "C=CCC([CH2-])=O", "deprotonation_enthalpy_kcal_per_mol": 365.0}
{"substituent": "cyclobutyl", "molecule": "CC(=O)C1CCC1 (acetylcyclobutane)", "product": "[CH2-]C(=O)C1CCC1", "deprotonation_enthalpy_kcal_per_mol": 366.2}
{"substituent": "isopropenyl", "molecule": "C=C(C)C(C)=O", "product": "C=C(C)C([CH2-])=O", "deprotonation_enthalpy_kcal_per_mol": 366.5}
{"substituent": "tert-butyl", "molecule": "CC(=O)C(C)(C)C", "product": "[CH2-]C(=O)C(C)(C)C", "deprotonation_enthalpy_kcal_per_mol": 366.5}
{"substituent": "4-aminophenyl", "molecule": "CC(=O)c1ccc(N)cc1", "product": "[CH2-]C(=O)c1ccc(N)cc1", "deprotonation_enthalpy_kcal_per_mol": 366.6}
{"substituent": "isopropyl", "molecule": "CC(=O)C(C)C", "product": "[CH2-]C(=O)C(C)C", "deprotonation_enthalpy_kcal_per_mol": 366.8}
{"substituent": "H", "molecule": "CC=O (acetaldehyde)", "product": "[CH2-]C=O", "deprotonation_enthalpy_kcal_per_mol": 366.9}
{"substituent": "cyclopropyl", "molecule": "CC(=O)C1CC1 (acetylcyclopropane)", "product": "[CH2-]C(=O)C1CC1", "deprotonation_enthalpy_kcal_per_mol": 367.9}
{"substituent": "ethyl", "molecule": "CCC(C)=O (2-butanone)", "product": "[CH2-]C(=O)CC", "deprotonation_enthalpy_kcal_per_mol": 369.0}
{"substituent": "methoxy", "molecule": "COC(C)=O (methyl acetate)", "product": "[CH2-]C(=O)OC", "deprotonation_enthalpy_kcal_per_mol": 373.8}
{"substituent": "dimethylamino", "molecule": "CC(=O)N(C)C", "product": "[CH2-]C(=O)N(C)C", "deprotonation_enthalpy_kcal_per_mol": 376.6}